## Enthalpies of isomers of C8H11BrO2, calculated (gas phase, 298.15 K, ±0.009 eV)

isomer	relative enthalpy (eV)
O=C1OC[C@@H](Br)[C@H]1C1CCC1	0.017
O=C1OC[C@@H](Br)[C@@H]1C1CCC1	0.000